Conformers (computed, isolated molecules, atoms numbered as in the SMILES, hydrogens last, machine-learned potential, ±0.4 kJ/mol)

CC(C)c1ccc2nc(C#N)[nH]c2c1:

| conformer | shape | relative energy (kJ/mol) |
| --- | --- | --- |
| 1 | C1-C2-C4-C5 -62° | 0.0 |
| 2 | C1-C2-C4-C5 -118° | 1.2 |

CC(C)c1ccc2nc(C(=O)O)[nH]c2c1:

| conformer | shape | relative energy (kJ/mol) |
| --- | --- | --- |
| 1 | C1-C2-C4-C5 62°; N8-C9-C10-O11 -180°; C9-C10-O12-H25 0°; hydrogen bond O12-H···N8 2.15 Å | 0.0 |
| 2 | C1-C2-C4-C5 -118°; N8-C9-C10-O11 -180°; C9-C10-O12-H25 0°; hydrogen bond O12-H···N8 2.15 Å | 1.2 |
| 3 | C1-C2-C4-C5 -62°; N8-C9-C10-O11 -179°; C9-C10-O12-H25 -180° | 11.6 |